Geometry and vibrations (computed, gas phase, Å, at the energy minimum)

**C=C(COC)CO/C=C/CC(=O)O, C9H14O4**

27
C9H14O4
H -2.221 1.219 -3.213
H -0.070 1.543 -2.314
H 3.246 0.764 2.270
H 0.808 -0.438 3.487
C -3.115 -0.701 -3.134
H 0.404 1.048 4.374
O -2.916 -1.844 -2.821
H -3.406 0.998 -1.952
C -0.280 0.798 -1.558
O 1.296 1.379 2.597
H -1.673 -0.568 -0.743
C -2.557 0.519 -2.449
C -1.466 0.189 -1.484
H 2.437 1.677 0.977
H 2.090 0.490 4.290
C 1.916 -0.390 1.056
C 0.648 -0.362 0.265
H -0.192 -0.072 0.904
O 0.799 0.608 -0.766
H 3.539 -1.522 1.776
O -3.923 -0.360 -4.161
C 1.146 0.569 3.742
C 2.643 -1.501 1.171
C 2.304 0.899 1.726
H -4.261 -1.188 -4.524
H 0.438 -1.340 -0.175
H 2.364 -2.413 0.660

Vibrational wavenumbers, cm⁻¹: 26, 27, 39, 47, 85, 96, 115, 141, 185, 209, 238, 291, 321, 343, 403, 419, 447, 501, 521, 609, 638, 661, 685, 726, 802, 880, 896, 941, 945, 953, 962, 978, 1013, 1036, 1064, 1127, 1146, 1157, 1187, 1210, 1223, 1249, 1264, 1297, 1308, 1326, 1342, 1368, 1389, 1412, 1422, 1461, 1463, 1478, 1494, 1500, 1508, 1518, 1712, 1717, 1820, 2997, 3006, 3015, 3032, 3056, 3068, 3098, 3109, 3141, 3142, 3188, 3216, 3232, 3773
Zero-point energy: 588.6 kJ/mol
Entropy at 298.15 K (vibrations below 60 cm^-1 counted as 60): 513.5 J/(mol K)
Rotational constants (GHz): 1.840, 0.254, 0.247

**C=C(COC)CO/C=C\CC(=O)O, C9H14O4**

27
C9H14O4
O 1.469 2.733 -2.342
H 0.740 -2.824 2.091
H -2.433 -0.341 1.660
H -1.324 0.432 0.531
C 0.330 2.118 -1.959
C -1.378 -0.127 1.472
H 1.527 3.545 -1.824
H 0.483 2.014 3.066
H -0.884 0.491 -2.529
C 0.189 1.459 2.179
O -0.680 -1.479 -1.101
H -0.078 2.154 1.381
C -0.959 -2.220 0.091
C 0.643 -1.242 -1.302
H 2.136 -0.122 -2.206
O -0.410 2.586 -1.133
H -2.023 -2.442 0.031
H 1.327 -1.950 -0.848
H 0.437 -1.313 3.127
O -0.923 0.662 2.543
C 0.150 0.795 -2.653
C -0.638 -1.432 1.325
C 1.072 -0.224 -2.047
H 0.370 0.924 -3.713
H 1.030 0.844 1.846
C 0.232 -1.879 2.230
H -0.404 -3.162 0.083

Vibrational wavenumbers, cm⁻¹: 25, 31, 37, 50, 75, 102, 136, 166, 183, 189, 234, 301, 340, 372, 422, 426, 468, 512, 572, 594, 624, 662, 744, 759, 768, 844, 902, 938, 941, 947, 959, 966, 982, 1032, 1052, 1076, 1127, 1161, 1180, 1191, 1231, 1239, 1262, 1289, 1308, 1315, 1328, 1382, 1386, 1417, 1430, 1446, 1480, 1483, 1500, 1502, 1503, 1524, 1708, 1721, 1813, 3006, 3011, 3032, 3058, 3073, 3076, 3102, 3138, 3146, 3156, 3159, 3210, 3242, 3770
Zero-point energy: 589.4 kJ/mol
Entropy at 298.15 K (vibrations below 60 cm^-1 counted as 60): 507.5 J/(mol K)
Rotational constants (GHz): 1.017, 0.541, 0.406

**C=C(COC)CO/C=C/OC(F)(F)F, C8H11F3O3**

25
C8H11F3O3
F -3.097 0.370 0.765
C 2.129 -0.273 0.800
H -1.104 -0.241 -0.634
C 1.717 0.135 -0.398
H -0.226 1.364 1.118
H 2.156 2.205 -0.051
C -1.194 -1.275 -0.341
C -2.922 -0.901 1.147
H 2.434 0.443 1.552
C 1.601 1.587 -0.764
F -2.120 -0.873 2.213
H 2.001 1.768 -1.762
H -0.476 -3.234 -0.126
C 1.301 -0.817 -1.488
H 0.474 -0.392 -2.062
O -2.442 -1.669 0.156
F -4.092 -1.389 1.514
H 2.164 -1.322 1.056
H -1.327 2.522 0.345
O 0.954 -2.110 -1.017
H 0.253 3.069 0.952
C -0.273 -2.229 -0.464
H 2.135 -0.976 -2.172
C -0.286 2.245 0.475
O 0.240 1.991 -0.814

Vibrational wavenumbers, cm⁻¹: 16, 41, 52, 68, 88, 112, 131, 188, 205, 227, 272, 297, 333, 362, 373, 431, 443, 468, 522, 562, 597, 629, 686, 703, 742, 808, 857, 900, 938, 945, 950, 979, 995, 1036, 1058, 1125, 1158, 1188, 1197, 1215, 1228, 1260, 1280, 1309, 1314, 1324, 1340, 1360, 1389, 1417, 1449, 1478, 1498, 1502, 1510, 1523, 1712, 1727, 3006, 3019, 3036, 3070, 3083, 3094, 3149, 3151, 3220, 3227, 3242
Zero-point energy: 501.3 kJ/mol
Entropy at 298.15 K (vibrations below 60 cm^-1 counted as 60): 507.1 J/(mol K)
Rotational constants (GHz): 0.994, 0.438, 0.355

**C=C(COC)CO/C=C/Oc1ccccc1, C13H16O3**

32
C13H16O3
C 1.595 -0.405 -0.983
H 0.187 1.450 2.660
H 3.143 -0.216 1.233
H 1.940 1.644 2.077
O 2.260 -2.011 0.686
C 0.026 -1.246 2.314
C -1.808 1.822 -1.770
C 2.454 -0.964 1.632
O -1.103 -0.536 2.756
H -1.352 2.137 -5.107
H -0.203 -1.785 1.386
C 1.798 -1.644 -0.537
H -3.041 -0.783 3.265
H 0.321 -2.003 3.054
H 0.577 0.666 -4.574
H 1.610 -2.497 -1.173
H 2.930 -1.458 2.478
C 0.119 0.587 -2.489
C -1.182 1.819 -4.088
H -0.569 0.661 -0.450
H 1.740 0.498 -0.408
H -2.469 2.138 -0.975
C -2.208 -1.393 2.928
C -0.103 0.997 -3.802
H -2.877 2.883 -3.299
H -1.998 -2.162 3.678
C 1.171 -0.311 2.072
H -2.476 -1.883 1.988
O 1.200 -0.234 -2.292
C 1.092 1.002 2.279
C -0.732 0.991 -1.466
C -2.040 2.239 -3.073

Vibrational wavenumbers, cm⁻¹: 15, 32, 44, 54, 78, 102, 127, 145, 207, 222, 234, 244, 287, 342, 362, 381, 413, 421, 438, 487, 515, 575, 595, 621, 672, 704, 728, 767, 811, 837, 846, 865, 908, 937, 940, 972, 982, 997, 998, 1000, 1015, 1030, 1044, 1072, 1101, 1155, 1170, 1173, 1189, 1190, 1211, 1236, 1269, 1275, 1292, 1302, 1322, 1335, 1341, 1356, 1391, 1436, 1451, 1482, 1491, 1499, 1501, 1503, 1520, 1529, 1638, 1649, 1708, 1724, 2964, 2998, 3003, 3031, 3055, 3098, 3143, 3148, 3183, 3190, 3199, 3206, 3211, 3213, 3217, 3252
Zero-point energy: 697.5 kJ/mol
Entropy at 298.15 K (vibrations below 60 cm^-1 counted as 60): 533.9 J/(mol K)
Rotational constants (GHz): 0.740, 0.310, 0.246

**C=C(COC)CO/C=C\[S@](C)=O, C8H14O3S**

26
C8H14O3S
O 2.520 0.819 -1.188
H 0.752 1.480 -0.357
C 2.623 -0.755 1.157
H 3.362 -0.924 0.388
C 1.780 0.273 1.075
H -0.523 -1.603 1.686
H 0.831 -0.207 2.937
S -2.173 0.376 -1.013
H -4.185 0.434 0.266
H 2.589 -1.437 1.996
H 0.856 0.392 -2.360
C 1.786 1.253 -0.073
H -4.422 0.933 -1.435
H 1.510 -0.985 -1.454
C -1.708 -0.949 0.060
H -4.243 -0.798 -1.041
C 1.775 -0.075 -1.999
H -2.000 -1.943 -0.254
H 2.242 2.187 0.264
C -3.946 0.214 -0.773
C -0.915 -0.765 1.117
O -1.897 -0.097 -2.393
H 0.817 1.525 2.543
C 0.743 0.522 2.127
H 2.407 -0.334 -2.843
O -0.579 0.464 1.566

Vibrational wavenumbers, cm⁻¹: 19, 36, 44, 58, 90, 131, 139, 179, 211, 227, 238, 294, 298, 342, 365, 372, 425, 485, 525, 583, 628, 699, 730, 768, 800, 845, 941, 946, 953, 955, 962, 979, 997, 1043, 1050, 1097, 1107, 1160, 1178, 1218, 1231, 1286, 1305, 1327, 1330, 1374, 1398, 1416, 1444, 1454, 1472, 1480, 1498, 1501, 1504, 1517, 1679, 1709, 3000, 3014, 3036, 3043, 3058, 3079, 3111, 3134, 3146, 3146, 3151, 3156, 3192, 3242
Zero-point energy: 559.6 kJ/mol
Entropy at 298.15 K (vibrations below 60 cm^-1 counted as 60): 504.0 J/(mol K)
Rotational constants (GHz): 1.201, 0.528, 0.416